**Geometry and vibrations, computed (gas phase, Å, at the energy minimum)**

O=C(OCBr)[C@@H](O)F, C3H4BrFO3:

12
O=C(OCBr)[C@@H](O)F
O 0.846 0.736 -0.864
C 0.048 0.317 -0.073
O -0.246 -0.975 0.129
C 0.457 -1.892 -0.678
Br 2.187 -2.306 0.080
C -0.799 1.230 0.809
O -0.255 2.470 0.876
F -2.046 1.257 0.204
H 0.634 -1.488 -1.667
H -0.117 -2.807 -0.683
H -0.939 0.834 1.811
H 0.230 2.624 0.055

Frequencies (harmonic, cm-1): 47, 62, 80, 188, 252, 347, 349, 432, 496, 588, 660, 694, 794, 904, 981, 1026, 1048, 1186, 1231, 1292, 1331, 1355, 1385, 1477, 1497, 1821, 3134, 3139, 3226, 3748
Zero-point energy: 2.155 eV
Entropy at 298.15 K (vibrations below 60 cm^-1 counted as 60): 393.9 J/(mol K)
Rotational constants (GHz): 3.895, 0.561, 0.530

O=C(OCBr)[C@@H](O)S, C3H5BrO3S:

13
O=C(OCBr)[C@@H](O)S
O 0.437 0.106 -1.322
C 0.216 -0.016 -0.146
O -0.769 -0.764 0.379
C -1.594 -1.421 -0.551
Br -0.827 -3.112 -1.101
C 1.022 0.699 0.915
O 2.311 0.931 0.460
S 0.100 2.206 1.388
H -2.522 -1.645 -0.044
H -1.725 -0.830 -1.449
H 1.063 0.105 1.824
H 2.256 1.045 -0.497
H 0.033 2.697 0.144

Frequencies (harmonic, cm-1): 41, 54, 77, 153, 230, 247, 317, 335, 377, 416, 498, 625, 660, 729, 772, 888, 960, 988, 1046, 1122, 1198, 1290, 1297, 1304, 1349, 1448, 1482, 1803, 2693, 3123, 3132, 3224, 3760
Zero-point energy: 2.333 eV
Entropy at 298.15 K (vibrations below 60 cm^-1 counted as 60): 413.0 J/(mol K)
Rotational constants (GHz): 3.162, 0.454, 0.425

O=C(OCBr)[C@@H](O)[N+](=O)[O-], C3H4BrNO5:

14
O=C(OCBr)[C@@H](O)[N+](=O)[O-]
O -0.214 1.370 -0.890
C -0.046 0.501 -0.085
O 1.108 -0.119 0.183
C 2.223 0.309 -0.573
Br 3.036 1.873 0.215
C -1.189 -0.064 0.752
O -2.325 0.661 0.588
N -1.382 -1.506 0.256
O -0.969 -2.397 0.974
O -1.915 -1.629 -0.831
H 2.949 -0.490 -0.530
H 1.932 0.573 -1.582
H -0.926 -0.169 1.800
H -2.283 1.086 -0.278

Frequencies (harmonic, cm-1): 28, 43, 60, 81, 133, 231, 280, 310, 337, 417, 436, 504, 585, 672, 697, 757, 825, 914, 919, 983, 1035, 1186, 1221, 1291, 1301, 1338, 1357, 1392, 1463, 1484, 1634, 1825, 3134, 3155, 3227, 3750
Zero-point energy: 2.418 eV
Entropy at 298.15 K (vibrations below 60 cm^-1 counted as 60): 434.9 J/(mol K)
Rotational constants (GHz): 2.321, 0.405, 0.377

O=C(OCC(F)(F)F)[C@@H](O)C1CC1, C7H9F3O3:

22
O=C(OCC(F)(F)F)[C@@H](O)C1CC1
O -1.519 0.501 -0.984
C -0.438 0.450 -0.461
O 0.690 0.037 -1.071
C 0.561 -0.355 -2.430
C 1.104 0.739 -3.320
F 0.449 1.885 -3.148
F 0.978 0.373 -4.598
F 2.396 0.973 -3.087
C -0.188 0.805 0.988
O -1.356 1.364 1.527
C 0.242 -0.442 1.736
C -0.799 -1.440 2.151
C -0.116 -0.585 3.183
H 1.160 -1.249 -2.575
H -0.479 -0.533 -2.688
H 0.618 1.543 1.022
H -2.038 1.291 0.849
H 1.201 -0.828 1.424
H -1.828 -1.199 1.930
H -0.544 -2.487 2.097
H -0.704 0.206 3.620
H 0.610 -1.049 3.832

Frequencies (harmonic, cm-1): 27, 42, 55, 64, 87, 136, 227, 250, 254, 287, 345, 380, 401, 404, 485, 536, 562, 605, 648, 688, 759, 792, 815, 847, 859, 908, 972, 1006, 1014, 1054, 1060, 1085, 1090, 1141, 1182, 1206, 1212, 1218, 1228, 1243, 1293, 1326, 1347, 1354, 1396, 1438, 1458, 1464, 1488, 1515, 1804, 3042, 3106, 3151, 3158, 3175, 3183, 3240, 3256, 3756
Zero-point energy: 4.471 eV
Entropy at 298.15 K (vibrations below 60 cm^-1 counted as 60): 475.6 J/(mol K)
Rotational constants (GHz): 1.934, 0.364, 0.347

O=C(OCC1CC1)[C@@H](O)Cc1ccccc1, C13H16O3:

32
O=C(OCC1CC1)[C@@H](O)Cc1ccccc1
O 2.351 0.902 0.473
C 1.696 0.719 -0.526
O 0.593 1.392 -0.841
C 0.182 2.377 0.134
C -1.161 2.884 -0.264
C -2.040 3.446 0.817
C -2.378 2.126 0.182
C 2.060 -0.324 -1.564
O 3.215 -1.002 -1.144
C 0.906 -1.305 -1.805
C 0.351 -1.890 -0.536
C -0.863 -1.432 -0.023
C -1.375 -1.944 1.165
C -0.673 -2.924 1.858
C 0.538 -3.388 1.355
C 1.046 -2.876 0.167
H 0.148 1.902 1.115
H 0.934 3.164 0.160
H -1.207 3.365 -1.231
H -2.650 4.301 0.574
H -1.657 3.431 1.827
H -3.224 2.086 -0.485
H -2.212 1.235 0.769
H 2.263 0.205 -2.500
H 3.469 -0.605 -0.301
H 1.298 -2.090 -2.451
H 0.118 -0.784 -2.348
H -1.409 -0.670 -0.564
H -2.321 -1.584 1.544
H -1.070 -3.328 2.779
H 1.086 -4.153 1.887
H 1.988 -3.237 -0.221

Frequencies (harmonic, cm-1): 20, 32, 51, 73, 79, 103, 115, 152, 207, 241, 262, 315, 360, 370, 405, 410, 418, 454, 497, 526, 603, 628, 654, 713, 761, 777, 783, 816, 839, 862, 865, 908, 918, 942, 952, 956, 989, 1005, 1010, 1018, 1032, 1049, 1053, 1057, 1084, 1096, 1129, 1138, 1172, 1200, 1205, 1211, 1222, 1226, 1233, 1260, 1289, 1294, 1331, 1336, 1366, 1377, 1384, 1448, 1469, 1476, 1483, 1492, 1509, 1523, 1534, 1631, 1654, 1781, 3022, 3060, 3060, 3112, 3112, 3146, 3152, 3172, 3179, 3182, 3189, 3199, 3208, 3234, 3247, 3733
Zero-point energy: 7.305 eV
Entropy at 298.15 K (vibrations below 60 cm^-1 counted as 60): 519.5 J/(mol K)
Rotational constants (GHz): 0.690, 0.411, 0.298